Conformers, calculated (isolated molecules, atoms numbered as in the SMILES, hydrogens last, machine-learned potential, ±0.1 kcal/mol)

**CP(C)CC[C@@H](Cl)S(C)(=O)=O**

conformer,shape,energy above the lowest (kcal/mol)
1,C1-P2-C4-C5 76°; P2-C4-C5-C6 62°; C4-C5-C6-Cl7 66°; C5-C6-S8-C9 -178°,0.00
2,C1-P2-C4-C5 -75°; P2-C4-C5-C6 179°; C4-C5-C6-Cl7 65°; C5-C6-S8-C9 -178°,0.83
3,C1-P2-C4-C5 179°; P2-C4-C5-C6 -62°; C4-C5-C6-Cl7 168°; C5-C6-S8-C9 -171°,1.16
4,C1-P2-C4-C5 -51°; P2-C4-C5-C6 178°; C4-C5-C6-Cl7 66°; C5-C6-S8-C9 -178°,1.30
5,C1-P2-C4-C5 -177°; P2-C4-C5-C6 175°; C4-C5-C6-Cl7 -60°; C5-C6-S8-C9 172°,1.76

**CP(C)CC[C@@H](Cl)[S@](C)=O**

conformer,shape,energy above the lowest (kcal/mol)
1,C1-P2-C4-C5 175°; P2-C4-C5-C6 61°; C4-C5-C6-Cl7 66°; C5-C6-S8-C9 169°,0.00
2,C1-P2-C4-C5 -75°; P2-C4-C5-C6 180°; C4-C5-C6-Cl7 67°; C5-C6-S8-C9 170°,0.44
3,C1-P2-C4-C5 174°; P2-C4-C5-C6 175°; C4-C5-C6-Cl7 67°; C5-C6-S8-C9 169°,0.76
4,C1-P2-C4-C5 -177°; P2-C4-C5-C6 177°; C4-C5-C6-Cl7 -62°; C5-C6-S8-C9 166°,0.87
5,C1-P2-C4-C5 -96°; P2-C4-C5-C6 62°; C4-C5-C6-Cl7 63°; C5-C6-S8-C9 169°,1.40

**CP(C)CC[C@@H](Cl)c1ccc(C(F)(F)F)cc1**

conformer,shape,energy above the lowest (kcal/mol)
1,C1-P2-C4-C5 -175°; P2-C4-C5-C6 -61°; C4-C5-C6-Cl7 179°; C5-C6-C8-C9 -66°; C10-C11-C12-F13 37°,0.00
2,C1-P2-C4-C5 -174°; P2-C4-C5-C6 -178°; C4-C5-C6-Cl7 176°; C5-C6-C8-C9 117°; C10-C11-C12-F13 148°,0.54
3,C1-P2-C4-C5 -74°; P2-C4-C5-C6 -178°; C4-C5-C6-Cl7 176°; C5-C6-C8-C9 -62°; C10-C11-C12-F13 39°,0.54
4,C1-P2-C4-C5 -177°; P2-C4-C5-C6 67°; C4-C5-C6-Cl7 66°; C5-C6-C8-C9 -66°; C10-C11-C12-F13 46°,0.61
5,C1-P2-C4-C5 77°; P2-C4-C5-C6 179°; C4-C5-C6-Cl7 177°; C5-C6-C8-C9 117°; C10-C11-C12-F13 38°,0.65

**CP(C)CC[C@@H](Cl)c1ccc(N)cc1**

conformer,shape,energy above the lowest (kcal/mol)
1,C1-P2-C4-C5 -75°; P2-C4-C5-C6 -62°; C4-C5-C6-Cl7 179°; C5-C6-C8-C9 -63°; C10-C11-N12-H28 -26°,0.00
2,C1-P2-C4-C5 -175°; P2-C4-C5-C6 -180°; C4-C5-C6-Cl7 175°; C5-C6-C8-C9 -59°; C10-C11-N12-H28 -26°,0.27
3,C1-P2-C4-C5 177°; P2-C4-C5-C6 179°; C4-C5-C6-Cl7 176°; C5-C6-C8-C9 120°; C10-C11-N12-H28 157°,0.35
4,C1-P2-C4-C5 180°; P2-C4-C5-C6 66°; C4-C5-C6-Cl7 65°; C5-C6-C8-C9 -60°; C10-C11-N12-H28 -157°,0.65
5,C1-P2-C4-C5 -175°; P2-C4-C5-C6 -180°; C4-C5-C6-Cl7 62°; C5-C6-C8-C9 120°; C10-C11-N12-H28 156°,0.74

**CP(C)CC[C@@H]([SiH3])Cl**

conformer,shape,energy above the lowest (kcal/mol)
1,C1-P2-C4-C5 -80°; P2-C4-C5-C6 -66°; C4-C5-C6-Si7 175°,0.00
2,C1-P2-C4-C5 -76°; P2-C4-C5-C6 -177°; C4-C5-C6-Si7 177°,0.09
3,C1-P2-C4-C5 73°; P2-C4-C5-C6 61°; C4-C5-C6-Si7 66°,0.64
4,C1-P2-C4-C5 74°; P2-C4-C5-C6 176°; C4-C5-C6-Si7 67°,0.65
5,C1-P2-C4-C5 -75°; P2-C4-C5-C6 179°; C4-C5-C6-Si7 69°,0.73

**CS(=O)(=O)[C@@H](Cl)CCBr**

conformer,shape,energy above the lowest (kcal/mol)
1,C1-S2-C5-Cl6 56°; S2-C5-C7-C8 177°; C5-C7-C8-Br9 -61°,0.00
2,C1-S2-C5-Cl6 55°; S2-C5-C7-C8 75°; C5-C7-C8-Br9 63°,0.91
3,C1-S2-C5-Cl6 -59°; S2-C5-C7-C8 172°; C5-C7-C8-Br9 -62°,1.36
4,C1-S2-C5-Cl6 55°; S2-C5-C7-C8 173°; C5-C7-C8-Br9 -177°,1.77
5,C1-S2-C5-Cl6 61°; S2-C5-C7-C8 -64°; C5-C7-C8-Br9 -173°,1.85